# Dissociation curves of C=C/C=C/OC and benzonitrile (N#Cc1ccccc1), C···C (calculated, gas phase, molecules kept rigid in the shapes that they have in contact, zero with the same shapes far apart, from a machine-learned potential, ±0.4 kJ/mol)

| distance (Å) | interaction energy (kJ/mol) |
| --- | --- |
| 2.88 | -10.5 |
| 3.08 | -20.4 |
| 3.28 | -22.6 |
| 3.48 | -21.4 |
| 3.68 | -18.8 |
| 3.98 | -14.5 |
| 4.28 | -10.9 |
| 4.78 | -6.6 |
| 5.28 | -4.1 |
| 6.28 | -1.9 |
| 7.28 | -0.9 |
| 9.28 | -0.3 |